Computed positions (Å), molecules relaxed and distorted. Atoms in the order of the SMILES, hydrogens last

## CSC[C@H](F)C=O

Relaxed:
atom x y z
C1 0.146 -0.633 2.142
S2 0.006 0.943 1.277
C3 -0.942 0.449 -0.178
C4 -0.115 -0.185 -1.273
F5 0.449 -1.374 -0.835
C6 1.003 0.731 -1.731
O7 0.777 1.799 -2.240
H8 -0.840 -1.063 2.300
H9 0.590 -0.408 3.109
H10 0.777 -1.332 1.604
H11 -1.751 -0.218 0.118
H12 -1.378 1.363 -0.580
H13 -0.746 -0.420 -2.134
H14 2.025 0.349 -1.576

455 meV higher:
atom x y z
C1 0.146 -0.633 2.142
S2 0.006 0.943 1.277
C3 -0.942 0.449 -0.178
C4 -0.115 -0.185 -1.273
F5 0.449 -1.374 -0.835
C6 1.003 0.731 -1.731
O7 0.754 1.905 -2.291
H8 -0.840 -1.063 2.300
H9 0.590 -0.408 3.109
H10 0.777 -1.332 1.604
H11 -1.751 -0.218 0.118
H12 -1.378 1.363 -0.580
H13 -0.746 -0.420 -2.134
H14 2.025 0.349 -1.576

## NC/C=C\C=N\C(N)=O

Relaxed:
atom x y z
N1 1.825 -1.708 2.360
C2 1.876 -0.656 1.344
C3 1.533 -1.251 0.016
C4 0.564 -0.861 -0.826
C5 -0.355 0.234 -0.578
N6 -1.236 0.551 -1.453
C7 -2.078 1.643 -1.049
N8 -2.977 1.912 -2.019
O9 -2.007 2.244 0.003
H10 0.868 -2.001 2.505
H11 2.164 -1.357 3.245
H12 2.906 -0.297 1.298
H13 1.247 0.207 1.568
H14 2.143 -2.104 -0.260
H15 0.423 -1.380 -1.764
H16 -0.307 0.788 0.359
H17 -2.963 1.375 -2.863
H18 -3.628 2.661 -1.889

5069 meV higher:
atom x y z
N1 1.861 -1.758 2.279
C2 1.826 -0.629 1.297
C3 1.424 -1.167 0.019
C4 0.617 -1.015 -0.886
C5 -0.399 0.320 -0.544
N6 -1.230 0.473 -1.463
C7 -2.082 1.702 -0.963
N8 -3.023 1.982 -1.987
O9 -1.973 2.225 -0.056
H10 0.939 -1.966 2.431
H11 2.269 -1.221 3.120
H12 2.924 -0.237 1.222
H13 1.289 0.286 1.466
H14 2.194 -2.069 -0.242
H15 0.535 -1.367 -1.722
H16 -0.278 0.655 0.404
H17 -3.003 1.347 -2.891
H18 -3.702 2.693 -1.883

## NC(=O)[C@H](Nc1cccs1)C(=O)O

329 meV higher:
atom x y z
N1 -0.204 0.601 -2.284
C2 -1.218 0.148 -1.631
O3 -2.408 0.299 -1.918
C4 -0.919 -0.727 -0.391
N5 0.503 -0.902 -0.124
C6 1.073 0.003 0.791
C7 0.702 1.274 1.053
C8 1.520 1.915 1.958
C9 2.597 1.109 2.362
S10 2.515 -0.414 1.609
C11 -1.562 -2.160 -0.531
O12 -0.957 -3.132 -0.152
O13 -2.828 -2.144 -0.974
H14 0.775 0.346 -1.970
H15 -0.347 1.202 -3.074
H16 -1.438 -0.261 0.442
H17 0.690 -1.892 0.108
H18 -0.190 1.782 0.629
H19 1.411 2.931 2.321
H20 3.371 1.341 3.075
H21 -3.026 -1.224 -1.313

Relaxed:
atom x y z
N1 -0.196 0.619 -2.265
C2 -1.244 0.112 -1.613
O3 -2.416 0.299 -1.927
C4 -0.917 -0.743 -0.392
N5 0.490 -0.899 -0.133
C6 1.067 0.002 0.768
C7 0.677 1.279 1.062
C8 1.557 1.906 1.995
C9 2.585 1.104 2.380
S10 2.503 -0.438 1.618
C11 -1.562 -2.133 -0.527
O12 -0.969 -3.124 -0.201
O13 -2.807 -2.143 -0.974
H14 0.732 0.363 -1.971
H15 -0.352 1.174 -3.086
H16 -1.433 -0.257 0.446
H17 0.686 -1.872 0.068
H18 -0.184 1.763 0.627
H19 1.423 2.913 2.358
H20 3.385 1.319 3.067
H21 -3.026 -1.243 -1.301

## C[C@H]1CC[C@@H]([N+](=O)[O-])C1

Relaxed:
atom x y z
C1 -2.006 -0.565 -1.240
C2 -0.583 -0.665 -0.724
C3 0.350 0.441 -1.209
C4 1.558 0.312 -0.285
C5 0.976 -0.116 1.073
N6 0.988 1.028 2.044
O7 1.407 0.811 3.170
O8 0.557 2.102 1.651
C9 -0.480 -0.536 0.799
H10 -2.036 -0.648 -2.326
H11 -2.635 -1.353 -0.827
H12 -2.444 0.395 -0.963
H13 -0.158 -1.628 -1.024
H14 -0.130 1.411 -1.060
H15 0.611 0.347 -2.262
H16 2.214 -0.485 -0.636
H17 2.149 1.222 -0.204
H18 1.560 -0.886 1.565
H19 -1.147 0.262 1.129
H20 -0.749 -1.447 1.332

1525 meV higher:
atom x y z
C1 -1.995 -0.520 -1.200
C2 -0.496 -0.668 -0.701
C3 0.418 0.432 -1.242
C4 1.502 0.281 -0.295
C5 1.021 -0.090 1.099
N6 1.013 1.102 2.046
O7 1.373 0.813 3.205
O8 0.500 2.041 1.706
C9 -0.512 -0.539 0.758
H10 -2.038 -0.743 -2.299
H11 -2.626 -1.349 -0.740
H12 -2.399 0.415 -0.962
H13 -0.200 -1.678 -0.980
H14 -0.116 1.387 -1.132
H15 0.595 0.388 -2.240
H16 2.134 -0.548 -0.651
H17 2.186 1.233 -0.215
H18 1.565 -0.867 1.553
H19 -1.217 0.331 1.161
H20 -0.740 -1.443 1.365